A distorted molecule, computed positions (Å), displacements from the relaxed shape (Å), forces (eV/Å, ±0.009) and work on the way back, half of force times distance (eV). Atoms in the order of the SMILES, hydrogens last

CS(=O)(=O)[C@H](O)C[SiH3]

| atom | x (Å) | y (Å) | z (Å) | dx (Å) | dy (Å) | dz (Å) | Fx (eV/Å) | Fy (eV/Å) | Fz (eV/Å) | work (eV) |
| --- | --- | --- | --- | --- | --- | --- | --- | --- | --- | --- |
| C1 | -1.17 | 2.32 | -1.07 | 0.01 | 0.01 | 0.00 | -1.03 | -0.97 | -0.33 | 0.01 |
| S2 | -1.43 | 0.75 | -0.28 | 0.01 | -0.01 | -0.01 | -0.84 | -1.51 | -1.70 | -0.01 |
| O3 | -2.05 | 0.96 | 0.99 | 0.03 | -0.03 | 0.00 | -0.44 | 0.24 | 0.47 | 0.01 |
| O4 | -2.01 | -0.20 | -1.25 | 0.00 | -0.06 | -0.02 | 0.81 | 1.48 | 1.28 | 0.06 |
| C5 | 0.21 | 0.14 | 0.04 | -0.02 | -0.01 | 0.01 | 1.92 | 1.33 | 0.50 | 0.02 |
| O6 | 0.88 | -0.02 | -1.20 | 0.01 | 0.00 | 0.01 | -1.11 | -0.96 | -0.46 | 0.01 |
| C7 | 0.17 | -1.14 | 0.87 | 0.02 | -0.02 | 0.01 | -1.96 | 0.86 | 0.59 | 0.03 |
| Si8 | 1.83 | -1.88 | 1.08 | 0.00 | 0.05 | 0.01 | 0.77 | -0.90 | -0.31 | 0.02 |
| H9 | -0.74 | 2.96 | -0.35 | -0.01 | -0.04 | 0.01 | 0.58 | 0.78 | 0.65 | 0.02 |
| H10 | -2.17 | 2.68 | -1.36 | 0.00 | 0.02 | 0.00 | 0.27 | -0.15 | 0.02 | 0.00 |
| H11 | -0.55 | 2.15 | -1.93 | 0.01 | -0.02 | 0.01 | 0.20 | 0.10 | -0.23 | 0.00 |
| H12 | 0.79 | 0.98 | 0.55 | 0.02 | 0.04 | -0.01 | -0.91 | -1.13 | -0.43 | 0.03 |
| H13 | 0.30 | -0.65 | -1.71 | -0.04 | -0.01 | 0.01 | 0.80 | 0.74 | 0.44 | 0.02 |
| H14 | -0.29 | -0.92 | 1.88 | -0.02 | -0.04 | 0.04 | 0.52 | -0.15 | -1.08 | 0.02 |
| H15 | -0.56 | -1.80 | 0.36 | -0.02 | 0.02 | -0.02 | 0.44 | -0.08 | 0.28 | 0.01 |
| H16 | 2.27 | -2.57 | -0.16 | 0.00 | 0.01 | 0.02 | 0.00 | 0.18 | 0.11 | 0.00 |
| H17 | 1.76 | -2.92 | 2.11 | 0.03 | 0.03 | -0.02 | -0.06 | -0.08 | 0.20 | 0.00 |
| H18 | 2.83 | -0.89 | 1.49 | 0.02 | 0.02 | 0.02 | 0.05 | 0.23 | 0.00 | 0.00 |

Sum of the work: 0.24 eV. Energy above the relaxed shape: 0.25 eV